## Computed vibrations (gas phase, harmonic)

### Cc1ccc([C@H](Br)CCCCl)cc1, C11H14BrCl

Harmonic vibrations (cm^-1): 13, 31, 36, 51, 69, 122, 153, 169, 213, 254, 300, 343, 350, 400, 412, 481, 520, 557, 600, 656, 682, 728, 777, 786, 833, 850, 857, 901, 953, 966, 985, 1006, 1012, 1040, 1065, 1076, 1125, 1136, 1170, 1181, 1204, 1224, 1241, 1260, 1284, 1317, 1331, 1338, 1362, 1396, 1408, 1418, 1449, 1474, 1482, 1496, 1501, 1504, 1555, 1625, 1664, 3040, 3042, 3047, 3090, 3092, 3101, 3107, 3116, 3129, 3155, 3169, 3171, 3185, 3189
Zero-point energy: 586 kJ/mol
Entropy at 298.15 K (vibrations below 60 cm^-1 counted as 60): 506.5 J/(mol K)
Rotational constants (GHz): 0.718, 0.287, 0.229

### Cc1ccc(CC[C@H](Br)C(C)(C)C)cc1, C14H21Br

Harmonic vibrations (cm^-1): 8, 21, 31, 43, 55, 114, 134, 179, 204, 229, 250, 263, 276, 292, 308, 331, 368, 384, 389, 414, 417, 444, 470, 509, 566, 628, 652, 718, 739, 773, 820, 828, 854, 868, 939, 951, 956, 964, 965, 972, 985, 997, 1020, 1041, 1048, 1056, 1065, 1116, 1128, 1167, 1202, 1205, 1212, 1233, 1247, 1258, 1284, 1302, 1323, 1340, 1350, 1371, 1400, 1403, 1405, 1418, 1432, 1444, 1475, 1486, 1493, 1495, 1496, 1496, 1503, 1510, 1516, 1527, 1556, 1622, 1666, 3030, 3032, 3036, 3039, 3043, 3050, 3083, 3095, 3101, 3104, 3105, 3107, 3110, 3120, 3122, 3126, 3132, 3158, 3165, 3177, 3182
Zero-point energy: 830 kJ/mol
Entropy at 298.15 K (vibrations below 60 cm^-1 counted as 60): 550.6 J/(mol K)
Rotational constants (GHz): 0.723, 0.254, 0.231

### Cc1ccc(CC[C@H](Br)C2CC2)cc1, C13H17Br

Harmonic vibrations (cm^-1): 18, 25, 33, 48, 74, 98, 127, 149, 189, 257, 290, 306, 337, 372, 381, 414, 455, 498, 560, 619, 652, 728, 758, 774, 790, 827, 839, 847, 853, 880, 940, 960, 970, 983, 993, 1017, 1041, 1050, 1059, 1066, 1077, 1095, 1128, 1133, 1156, 1169, 1200, 1202, 1224, 1234, 1244, 1248, 1278, 1309, 1328, 1340, 1352, 1393, 1418, 1435, 1444, 1475, 1476, 1497, 1502, 1503, 1518, 1556, 1623, 1667, 3020, 3036, 3038, 3067, 3083, 3099, 3104, 3126, 3143, 3149, 3160, 3163, 3168, 3178, 3181, 3231, 3244
Zero-point energy: 698 kJ/mol
Entropy at 298.15 K (vibrations below 60 cm^-1 counted as 60): 520.4 J/(mol K)
Rotational constants (GHz): 1.052, 0.198, 0.175